## Computed conformers (isolated molecules, atoms numbered as in the SMILES, hydrogens last, ±0.1 kcal/mol)

### C[C@@H]1Nc2ncc(S)nc2[C@H]2CC[C@H]12

| conformer | shape | energy above the lowest (kcal/mol) |
| --- | --- | --- |
| 1 | C6-C7-S8-H21 -179° | 0.00 |
| 2 | C6-C7-S8-H21 2° | 0.50 |

### NC(=O)c1ccc2ccccc2c1

| conformer | shape | energy above the lowest (kcal/mol) |
| --- | --- | --- |
| 1 | H14-N1-C2-O3 9°; N1-C2-C4-C5 160° | 0.00 |
| 2 | H14-N1-C2-O3 159°; N1-C2-C4-C5 -20° | 0.21 |

### CSCNC(=O)[C@@H](N)OC(C)=O

| conformer | shape | energy above the lowest (kcal/mol) |
| --- | --- | --- |
| 1 | C1-S2-C3-N4 -65°; S2-C3-N4-C5 106°; C3-N4-C5-O6 1°; N4-C5-C7-N8 157°; C5-C7-N8-H20 169°; hydrogen bond N4-H···O12 2.15 Å | 0.00 |
| 2 | C1-S2-C3-N4 66°; S2-C3-N4-C5 -102°; C3-N4-C5-O6 -7°; N4-C5-C7-N8 35°; C5-C7-N8-H20 68° | 1.21 |
| 3 | C1-S2-C3-N4 -67°; S2-C3-N4-C5 103°; C3-N4-C5-O6 3°; N4-C5-C7-N8 35°; C5-C7-N8-H20 70° | 1.32 |
| 4 | C1-S2-C3-N4 -69°; S2-C3-N4-C5 -91°; C3-N4-C5-O6 -12°; N4-C5-C7-N8 164°; C5-C7-N8-H20 -113°; hydrogen bond N4-H···O12 2.01 Å; hydrogen bond N8-H···O6 2.19 Å | 1.65 |

### C(=N/[C@@H]1Cc2cccnc21)/c1cnccn1

| conformer | shape | energy above the lowest (kcal/mol) |
| --- | --- | --- |
| 1 | C1-N2-C3-C4 -160°; N2-C1-C11-C12 -43° | 0.00 |
| 2 | C1-N2-C3-C4 166°; N2-C1-C11-C12 -152° | 1.13 |
| 3 | C1-N2-C3-C4 164°; N2-C1-C11-C12 -147° | 1.14 |
| 4 | C1-N2-C3-C4 163°; N2-C1-C11-C12 27° | 2.43 |
| 5 | C1-N2-C3-C4 -86°; N2-C1-C11-C12 -170° | 2.67 |